## Reaction thermochemistry, computed (isolated molecules, 298.15 K, ±0.5 kcal/mol)

reaction: heat of reaction (kcal/mol); Gibbs energy of reaction (kcal/mol); log10 K
C=C=CNC(C)=O + O (water) ⇌ CC(=O)NC=CCO: -23.2; -11.6; 8.5
C=C=COC + [H][H] (hydrogen) ⇌ C=CCOC: -38.4; -29.6; 21.7
C=C=COC(C)=O + C (methane) ⇌ C=C=COC=O + CC (ethane): 10.3; 10.2; -7.5
C=C=COC(F)(F)F + O (water) ⇌ OCC=COC(F)(F)F: -23.3; -12.2; 8.9
C=C=CS(C)=O + ClCl (chlorine) ⇌ C=C=CS(=O)CCl + Cl (hydrogen chloride): -25.0; -24.5; 18.0
C=C=C[N+](=O)[O-] + [H][H] (hydrogen) ⇌ C=CC[N+](=O)[O-]: -42.4; -33.9; 24.8
C=C=Cc1ccccc1 + Cl (hydrogen chloride) ⇌ C=C(Cl)Cc1ccccc1: -23.8; -12.9; 9.5
C=CC=C=CCCO + C=C (ethylene) ⇌ OCCC=C1C=CCCC1: -56.3; -41.8; 30.6